# Calculated effects of one substituent (gas phase, 298.15 K, from a machine-learned potential, ±0.5 kcal/mol)

## Bond dissociation enthalpy

substituent	molecule	product	bond dissociation enthalpy (kcal/mol)
acetamido	CC(=O)NCC(=O)Nc1cccc(C(F)(F)F)c1	CC(=O)NCC(=O)Nc1c[c]cc(C(F)(F)F)c1 + [H]	113.0
carbamoyl	NC(=O)CC(=O)Nc1cccc(C(F)(F)F)c1	NC(=O)CC(=O)Nc1c[c]cc(C(F)(F)F)c1 + [H]	113.1
acetyl	CC(=O)CC(=O)Nc1cccc(C(F)(F)F)c1	CC(=O)CC(=O)Nc1c[c]cc(C(F)(F)F)c1 + [H]	113.2
cyclopropyl	O=C(CC1CC1)Nc1cccc(C(F)(F)F)c1	O=C(CC1CC1)Nc1c[c]cc(C(F)(F)F)c1 + [H]	113.2
vinyl	C=CCC(=O)Nc1cccc(C(F)(F)F)c1	C=CCC(=O)Nc1c[c]cc(C(F)(F)F)c1 + [H]	113.2
tert-butyl	CC(C)(C)CC(=O)Nc1cccc(C(F)(F)F)c1	CC(C)(C)CC(=O)Nc1c[c]cc(C(F)(F)F)c1 + [H]	113.2
methoxy	COCC(=O)Nc1cccc(C(F)(F)F)c1	COCC(=O)Nc1c[c]cc(C(F)(F)F)c1 + [H]	113.2
ethyl	CCCC(=O)Nc1cccc(C(F)(F)F)c1	CCCC(=O)Nc1c[c]cc(C(F)(F)F)c1 + [H]	113.2
formyl	O=CCC(=O)Nc1cccc(C(F)(F)F)c1	O=CCC(=O)Nc1c[c]cc(C(F)(F)F)c1 + [H]	113.2
methylthio	CSCC(=O)Nc1cccc(C(F)(F)F)c1	CSCC(=O)Nc1c[c]cc(C(F)(F)F)c1 + [H]	113.2
H	CC(=O)Nc1cccc(C(F)(F)F)c1	CC(=O)Nc1c[c]cc(C(F)(F)F)c1 + [H]	113.2
carboxy	O=C(O)CC(=O)Nc1cccc(C(F)(F)F)c1	O=C(O)CC(=O)Nc1c[c]cc(C(F)(F)F)c1 + [H]	113.2
isopropyl	CC(C)CC(=O)Nc1cccc(C(F)(F)F)c1	CC(C)CC(=O)Nc1c[c]cc(C(F)(F)F)c1 + [H]	113.2
mercapto	O=C(CS)Nc1cccc(C(F)(F)F)c1	O=C(CS)Nc1c[c]cc(C(F)(F)F)c1 + [H]	113.2
hydroxymethyl	O=C(CCO)Nc1cccc(C(F)(F)F)c1	O=C(CCO)Nc1c[c]cc(C(F)(F)F)c1 + [H]	113.3
ethynyl	C#CCC(=O)Nc1cccc(C(F)(F)F)c1	C#CCC(=O)Nc1c[c]cc(C(F)(F)F)c1 + [H]	113.3
fluoro	O=C(CF)Nc1cccc(C(F)(F)F)c1	O=C(CF)Nc1c[c]cc(C(F)(F)F)c1 + [H]	113.3
methylsulfonyl	CS(=O)(=O)CC(=O)Nc1cccc(C(F)(F)F)c1	CS(=O)(=O)CC(=O)Nc1c[c]cc(C(F)(F)F)c1 + [H]	113.4
cyano	N#CCC(=O)Nc1cccc(C(F)(F)F)c1	N#CCC(=O)Nc1c[c]cc(C(F)(F)F)c1 + [H]	113.4
nitro	O=C(C[N+](=O)[O-])Nc1cccc(C(F)(F)F)c1	O=C(C[N+](=O)[O-])Nc1c[c]cc(C(F)(F)F)c1 + [H]	113.4

substituent	molecule	product	bond dissociation enthalpy (kcal/mol)
phenyl	SCCCc1ccccc1	[CH2]CS + [CH2]c1ccccc1	77.2
ethynyl	C#CCCCS	C#C[CH2] + [CH2]CS	78.3
amino	NCCCS	[CH2]N + [CH2]CS	81.8
formyl	O=CCCCS	[CH2]C=O + [CH2]CS	82.5
acetamido	CC(=O)NCCCS	[CH2]NC(C)=O + [CH2]CS	83.2
cyclopropyl	SCCCC1CC1	[CH2]CS + [CH2]C1CC1	85.7
carbamoyl	NC(=O)CCCS	[CH2]C(N)=O + [CH2]CS	85.9
methoxy	COCCCS	[CH2]OC + [CH2]CS	86.3
methyl	CCCCS	[CH2]C + [CH2]CS	87.8
isopropyl	CC(C)CCCS	[CH2]C(C)C + [CH2]CS	88.0
tert-butyl	CC(C)(C)CCCS	[CH2]C(C)(C)C + [CH2]CS	88.1
allyl	C=CCCCCS	[CH2]CC=C + [CH2]CS	88.3
chloro	SCCCCl	[CH2]CS + [CH2]Cl	88.4
aminomethyl	NCCCCS	[CH2]CN + [CH2]CS	88.4
hydroxymethyl	OCCCCS	[CH2]CO + [CH2]CS	88.5
acetoxy	CC(=O)OCCCS	[CH2]OC(C)=O + [CH2]CS	88.7
H	CCCS	[CH3] + [CH2]CS	88.8
benzyl	SCCCCc1ccccc1	[CH2]CS + [CH2]Cc1ccccc1	88.9
nitro	O=[N+]([O-])CCCS	[CH2][N+](=O)[O-] + [CH2]CS	90.4
fluoro	FCCCS	[CH2]F + [CH2]CS	91.3

## Deprotonation enthalpy

substituent	molecule	product	deprotonation enthalpy (kcal/mol)
nitro	O=C(NCS)NC[N+](=O)[O-]	O=C(N[CH-][N+](=O)[O-])NCS	339.6
formyl	O=CCNC(=O)NCS	O=C[CH-]NC(=O)NCS	342.2
cyano	N#CCNC(=O)NCS	N#C[CH-]NC(=O)NCS	350.8
acetyl	CC(=O)CNC(=O)NCS	CC(=O)[CH-]NC(=O)NCS	351.2
carboxy	O=C(O)CNC(=O)NCS	O=C(O)[CH-]NC(=O)NCS	351.4
methoxycarbonyl	COC(=O)CNC(=O)NCS	COC(=O)[CH-]NC(=O)NCS	352.1
methylsulfonyl	CS(=O)(=O)CNC(=O)NCS	CS(=O)(=O)[CH-]NC(=O)NCS	354.6
carbamoyl	NC(=O)CNC(=O)NCS	NC(=O)[CH-]NC(=O)NCS	355.3